Computed positions (nm), relaxed molecules. Atoms in the order of the SMILES, hydrogens last

C[C@H]1O[C@@H]1C1CC1

Angles: C1–C2–O3 116°, C1–C2–C4 122°, O3–C2–C4 59°, C2–O3–C4 61°, C2–C4–O3 59°, C2–C4–C5 123°, O3–C4–C5 116°, C4–C5–C6 119°, C4–C5–C7 120°, C6–C5–C7 60°, C5–C6–C7 60°, C5–C7–C6 60°

atom x y z
C1 0.0074 0.2730 -0.0145
C2 -0.0078 0.1302 0.0276
O3 -0.1160 0.0579 -0.0328
C4 0.0183 0.0186 -0.0632
C5 0.0593 -0.1162 -0.0153
C6 -0.0334 -0.2324 -0.0380
C7 -0.0120 -0.1785 0.1009
H8 -0.0672 0.3356 0.0344
H9 0.1062 0.3103 0.0126
H10 -0.0053 0.2822 -0.1222
H11 0.0028 0.1097 0.1336
H12 0.0481 0.0434 -0.1647
H13 0.1652 -0.1363 -0.0246
H14 0.0100 -0.3278 -0.0634
H15 -0.1283 -0.2102 -0.0841
H16 -0.0936 -0.1224 0.1438
H17 0.0464 -0.2372 0.1700

F/C(=C/C1CCC1)C1CC1

Double bond: C2=C3

Angles: F1–C2–C3 118°, F1–C2–C8 112°, C3–C2–C8 130°, C2–C3–C4 126°, C3–C4–C5 119°, C3–C4–C7 118°, C5–C4–C7 87°, C4–C5–C6 88°, C5–C6–C7 88°, C4–C7–C6 88°, C2–C8–C9 120°, C2–C8–C10 118°, C9–C8–C10 60°, C8–C9–C10 60°, C8–C10–C9 60°

C2=C3 E: F1 and C4 on opposite sides

atom x y z
F1 0.2975 -0.0543 -0.0826
C2 0.1763 -0.0050 -0.0461
C3 0.0678 -0.0732 -0.0820
C4 -0.0726 -0.0321 -0.0564
C5 -0.1639 -0.1249 0.0279
C6 -0.2807 -0.0875 -0.0658
C7 -0.1757 -0.0468 -0.1712
C8 0.1886 0.1208 0.0295
C9 0.1083 0.1427 0.1548
C10 0.2554 0.1160 0.1645
H11 0.0837 -0.1662 -0.1355
H12 -0.0770 0.0691 -0.0169
H13 -0.1347 -0.2291 0.0146
H14 -0.1732 -0.1037 0.1342
H15 -0.3349 -0.0007 -0.0285
H16 -0.3518 -0.1654 -0.0921
H17 -0.1950 0.0404 -0.2333
H18 -0.1498 -0.1313 -0.2351
H19 0.2104 0.2084 -0.0303
H20 0.0415 0.0636 0.1851
H21 0.0729 0.2428 0.1743
H22 0.2863 0.0189 0.2003
H23 0.3209 0.1976 0.1905

Nc1ccc(/N=C\C=C/Oc2ccccc2)cc1

Double bonds: N6=C7, C8=C9
Aromatic bonds: C2:C3, C2:C18, C3:C4, C4:C5, C5:C17, C11:C12, C11:C16, C12:C13, C13:C14, C14:C15, C15:C16, C17:C18

Angles: N1–C2–C3 121°, N1–C2–C18 121°, C3–C2–C18 119°, C2–C3–C4 121°, C3–C4–C5 121°, C4–C5–N6 122°, C4–C5–C17 119°, N6–C5–C17 119°, C5–N6–C7 120°, N6–C7–C8 127°, C7–C8–C9 123°, C8–C9–O10 122°, C9–O10–C11 117°, O10–C11–C12 122°, O10–C11–C16 117°, C12–C11–C16 121°, C11–C12–C13 119°, C12–C13–C14 121°, C13–C14–C15 120°, C14–C15–C16 120°, C11–C16–C15 119°, C5–C17–C18 121°, C2–C18–C17 121°

N6=C7 Z: C5 and C8 on the same side
C8=C9 Z: C7 and O10 on the same side

atom x y z
N1 -0.0069 0.2546 -0.5764
C2 -0.0622 0.2101 -0.4555
C3 -0.0513 0.0766 -0.4170
C4 -0.0997 0.0341 -0.2939
C5 -0.1611 0.1239 -0.2066
N6 -0.2180 0.0835 -0.0839
C7 -0.1458 0.0229 0.0030
C8 -0.0021 -0.0006 -0.0020
C9 0.0623 -0.0735 0.0901
O10 -0.0050 -0.1428 0.1860
C11 0.0627 -0.1705 0.3027
C12 0.1578 -0.0842 0.3556
C13 0.2198 -0.1176 0.4757
C14 0.1862 -0.2347 0.5424
C15 0.0895 -0.3193 0.4885
C16 0.0276 -0.2877 0.3685
C17 -0.1750 0.2568 -0.2467
C18 -0.1246 0.2998 -0.3685
H19 -0.0507 0.3377 -0.6126
H20 -0.0024 0.1832 -0.6474
H21 -0.0042 0.0055 -0.4837
H22 -0.0918 -0.0702 -0.2660
H23 -0.1966 -0.0109 0.0928
H24 0.0567 0.0444 -0.0804
H25 0.1699 -0.0861 0.0905
H26 0.1814 0.0085 0.3054
H27 0.2938 -0.0508 0.5174
H28 0.2343 -0.2597 0.6358
H29 0.0626 -0.4104 0.5400
H30 -0.0472 -0.3521 0.3245
H31 -0.2256 0.3260 -0.1808
H32 -0.1344 0.4037 -0.3970

CS(=O)(=O)[C@H](C=O)/C=C\N

Double bonds: S2=O3, S2=O4, C6=O7, C8=C9

Angles: C1–S2–O3 109°, C1–S2–O4 108°, C1–S2–C5 104°, O3–S2–O4 119°, O3–S2–C5 108°, O4–S2–C5 107°, S2–C5–C6 107°, S2–C5–C8 114°, C6–C5–C8 114°, C5–C6–O7 123°, C5–C8–C9 123°, C8–C9–N10 126°

C5 [C@H]: H14, C6, C8 anticlockwise seen from S2
C8=C9 Z: C5 and N10 on the same side

atom x y z
C1 0.1919 -0.0650 0.0838
S2 0.0851 0.0749 0.0937
O3 0.0792 0.1189 0.2302
O4 0.1228 0.1683 -0.0090
C5 -0.0773 0.0094 0.0498
C6 -0.1258 -0.0707 0.1698
O7 -0.1272 -0.1912 0.1714
C8 -0.0783 -0.0673 -0.0779
C9 -0.0811 -0.0091 -0.1989
N10 -0.0767 0.1265 -0.2233
H11 0.1549 -0.1424 0.1504
H12 0.1956 -0.0993 -0.0191
H13 0.2891 -0.0293 0.1168
H14 -0.1357 0.1020 0.0430
H15 -0.1568 -0.0114 0.2569
H16 -0.0842 -0.1747 -0.0703
H17 -0.0931 -0.0717 -0.2864
H18 -0.0179 0.1799 -0.1611
H19 -0.0644 0.1521 -0.3195

CCNC(=O)[C@H](N)CO

Double bond: C4=O5

Angles: C1–C2–N3 112°, C2–N3–C4 122°, N3–C4–O5 123°, N3–C4–C6 116°, O5–C4–C6 121°, C4–C6–N7 111°, C4–C6–C8 110°, N7–C6–C8 114°, C6–C8–O9 113°

C6 [C@H]: H16, N7, C8 anticlockwise seen from C4

atom x y z
C1 0.2359 0.0035 0.2028
C2 0.1461 -0.1053 0.1463
N3 0.0225 -0.0523 0.0919
C4 0.0163 0.0006 -0.0312
O5 0.1122 0.0028 -0.1083
C6 -0.1186 0.0598 -0.0709
N7 -0.2249 0.0107 0.0165
C8 -0.1444 0.0351 -0.2196
O9 -0.0523 0.1010 -0.3027
H10 0.3277 -0.0398 0.2421
H11 0.1860 0.0571 0.2832
H12 0.2620 0.0745 0.1245
H13 0.1199 -0.1780 0.2230
H14 0.1972 -0.1579 0.0658
H15 -0.0616 -0.0461 0.1469
H16 -0.1096 0.1677 -0.0562
H17 -0.2555 -0.0809 -0.0141
H18 -0.3053 0.0717 0.0112
H19 -0.2435 0.0733 -0.2444
H20 -0.1448 -0.0732 -0.2377
H21 0.0347 0.0754 -0.2690

CN(C)/C=C\C=C\[Si](C)(C)C

Double bonds: C4=C5, C6=C7

Angles: C1–N2–C3 115°, C1–N2–C4 121°, C3–N2–C4 116°, N2–C4–C5 132°, C4–C5–C6 132°, C5–C6–C7 124°, C6–C7–Si8 124°, C7–Si8–C9 110°, C7–Si8–C10 110°, C7–Si8–C11 109°, C9–Si8–C10 108°, C9–Si8–C11 110°, C10–Si8–C11 110°

C4=C5 Z: N2 and C6 on the same side
C6=C7 E: C5 and Si8 on opposite sides

atom x y z
C1 -0.2860 0.0638 -0.0562
N2 -0.3312 -0.0711 -0.0321
C3 -0.4441 -0.1122 -0.1130
C4 -0.2426 -0.1702 0.0035
C5 -0.1100 -0.1685 0.0315
C6 -0.0110 -0.0629 0.0222
C7 0.1182 -0.0783 0.0585
Si8 0.2463 0.0550 0.0443
C9 0.3207 0.0900 0.2124
C10 0.3831 -0.0003 -0.0708
C11 0.1671 0.2105 -0.0229
H12 -0.3732 0.1277 -0.0690
H13 -0.2297 0.0998 0.0295
H14 -0.2236 0.0723 -0.1459
H15 -0.4188 -0.1194 -0.2194
H16 -0.5251 -0.0405 -0.1015
H17 -0.4791 -0.2096 -0.0795
H18 -0.2924 -0.2659 0.0144
H19 -0.0713 -0.2634 0.0667
H20 -0.0413 0.0329 -0.0178
H21 0.1466 -0.1759 0.0979
H22 0.3977 0.1670 0.2058
H23 0.2447 0.1240 0.2828
H24 0.3669 0.0004 0.2541
H25 0.4614 0.0754 -0.0780
H26 0.3446 -0.0189 -0.1711
H27 0.4292 -0.0925 -0.0352
H28 0.0878 0.2466 0.0428
H29 0.1242 0.1939 -0.1219
H30 0.2415 0.2899 -0.0319